## Deprotonation enthalpy by substituent, calculated (isolated molecules, 298.15 K, ±2 kJ/mol)

substituent,molecule,product,deprotonation enthalpy (kJ/mol)
nitro,C=CCC(N)C[N+](=O)[O-],C=CCC(N)[CH-][N+](=O)[O-],1470
formyl,C=CCC(N)CC=O,C=CCC(N)[CH-]C=O,1502
acetyl,C=CCC(N)CC(C)=O,C=CCC(N)[CH-]C(C)=O,1515
carboxy,C=CCC(N)CC(=O)O,C=CCC(N)[CH-]C(=O)O,1526
methylsulfonyl,C=CCC(N)CS(C)(=O)=O,C=CCC(N)[CH-]S(C)(=O)=O,1527
methoxycarbonyl,C=CCC(N)CC(=O)OC,C=CCC(N)[CH-]C(=O)OC,1534
cyano,C=CCC(N)CC#N,C=CCC(N)[CH-]C#N,1546
carbamoyl,C=CCC(N)CC(N)=O,C=CCC(N)[CH-]C(N)=O,1557